Reaction energies, calculated (gas phase, 298.15 K, ±3 to 5 kJ/mol)

reaction	type	reaction enthalpy (kJ/mol)	Gibbs energy of reaction (kJ/mol)
CS(=O)(=O)CC1CCO1 + ClCl -> O=S(=O)(CCl)CC1CCO1 + Cl	chlorination of a saturated carbon	-98	-95
CS(=O)(=O)CC1CCO1 + ClCl -> CS(=O)(=O)C(Cl)C1CCO1 + Cl	chlorination of a saturated carbon	-107	-104
CS(=O)(=O)CC1CCO1 + C -> CC1CCO1 + CS(C)(=O)=O	exchange of groups with methane	14	7
CCc1cccnc1CC#N + ClCl -> CCc1cc(Cl)cnc1CC#N + Cl	chlorination of the aromatic ring	-119	-116
CCc1cccnc1CC#N + O[N+](=O)[O-] -> CCc1cc([N+](=O)[O-])cnc1CC#N + O	nitration of the aromatic ring with nitric acid	-116	-110
CCc1cccnc1CC#N + C -> CC + Cc1cccnc1CC#N	exchange of groups with methane	9	4
CCc1cccnc1CC#N + ClCl -> CC(Cl)c1cccnc1CC#N + Cl	chlorination of a saturated carbon	-123	-121
N#Cc1cc(Cc2ccccc2)no1 + ClCl -> N#Cc1cc(Cc2ccc(Cl)cc2)no1 + Cl	chlorination of the aromatic ring	-121	-118
N#Cc1cc(Cc2ccccc2)no1 + O[N+](=O)[O-] -> N#Cc1cc(Cc2ccccc2[N+](=O)[O-])no1 + O	nitration of the aromatic ring with nitric acid	-118	-110
N#Cc1cc(Cc2ccccc2)no1 + C -> C#N + Cc1cc(Cc2ccccc2)no1	exchange of groups with methane	2	-2
N#Cc1cc(Cc2ccccc2)no1 + O -> NC(=O)c1cc(Cc2ccccc2)no1	addition of water to the C≡N bond	-98	-51
Cc1ccc(C#N)c(CSc2ccc(C(F)(F)F)[nH]2)c1NO + O[N+](=O)[O-] -> Cc1ccc(C#N)c(CSc2[nH]c(C(F)(F)F)cc2[N+](=O)[O-])c1NO + O	nitration of the aromatic ring with nitric acid	-115	-107
Cc1ccc(C#N)c(CSc2ccc(C(F)(F)F)[nH]2)c1NO + ClCl -> Cc1ccc(C#N)c(CSc2[nH]c(C(F)(F)F)cc2Cl)c1NO + Cl	chlorination of the aromatic ring	-116	-115
Cc1ccc(C#N)c(CSc2ccc(C(F)(F)F)[nH]2)c1NO + ClCl -> Cc1c(Cl)cc(C#N)c(CSc2ccc(C(F)(F)F)[nH]2)c1NO + Cl	chlorination of the aromatic ring	-123	-121
Cc1ccc(C#N)c(CSc2ccc(C(F)(F)F)[nH]2)c1NO + ClCl -> Cc1ccc(C#N)c(C(Cl)Sc2ccc(C(F)(F)F)[nH]2)c1NO + Cl	chlorination of a saturated carbon	-102	-101
C=CC(OCC=CCC(=O)O)P(C)C + CO -> C=CC(OCC=CCC(=O)OC)P(C)C + O	esterification with methanol	-21	-16
C=CC(OCC=CCC(=O)O)P(C)C + Cl -> C=CC(OCC(Cl)CCC(=O)O)P(C)C	addition of hydrogen chloride to the C=C bond	-76	-29
C=CC(OCC=CCC(=O)O)P(C)C + C -> C=CCOC(C=C)P(C)C + CCC(=O)O	exchange of groups with methane	15	2
C=CC(OCC=CCC(=O)O)P(C)C -> C=CC(OCC=CC)P(C)C + O=C=O	loss of carbon dioxide	-32	-80
CN(C)CS(C)(=O)=O + ClCl -> CN(C)CS(=O)(=O)CCl + Cl	chlorination of a saturated carbon	-100	-97
CN(C)CS(C)(=O)=O + ClCl -> CN(CCl)CS(C)(=O)=O + Cl	chlorination of a saturated carbon	-139	-137
O=C1C=C(Oc2ccccc2)C(=O)O1 + Br -> O=C1OC(=O)C(Oc2ccccc2)C1Br	addition of hydrogen bromide to the C=C bond	-17	30
O=C1C=C(Oc2ccccc2)C(=O)O1 + O[N+](=O)[O-] -> O=C1C=C(Oc2ccccc2[N+](=O)[O-])C(=O)O1 + O	nitration of the aromatic ring with nitric acid	-98	-90
O=C1C=C(Oc2ccccc2)C(=O)O1 + Br -> O=C1CC(Br)(Oc2ccccc2)C(=O)O1	addition of hydrogen bromide to the C=C bond	-29	18
O=C1C=C(Oc2ccccc2)C(=O)O1 + Cl -> O=C1OC(=O)C(Oc2ccccc2)C1Cl	addition of hydrogen chloride to the C=C bond	-4	42
CC(C)c1ccc(Cl)c(C#N)c1C(F)C(=O)c1nsc(Cl)n1 + CN -> CN=C(c1nsc(Cl)n1)C(F)c1c(C(C)C)ccc(Cl)c1C#N + O	imine formation with methylamine	-20	-16
CC(C)c1ccc(Cl)c(C#N)c1C(F)C(=O)c1nsc(Cl)n1 + ClCl -> CC(C)c1c(Cl)cc(Cl)c(C#N)c1C(F)C(=O)c1nsc(Cl)n1 + Cl	chlorination of the aromatic ring	-103	-99
CC(C)c1ccc(Cl)c(C#N)c1C(F)C(=O)c1nsc(Cl)n1 + C#N -> CC(C)c1ccc(Cl)c(C#N)c1C(F)C(O)(C#N)c1nsc(Cl)n1	addition of hydrogen cyanide to the carbonyl group	-44	3
CC(C)c1ccc(Cl)c(C#N)c1C(F)C(=O)c1nsc(Cl)n1 + ClCl -> CC(C)c1cc(Cl)c(Cl)c(C#N)c1C(F)C(=O)c1nsc(Cl)n1 + Cl	chlorination of the aromatic ring	-111	-107